Calculated reaction energies (gas phase, 298.15 K, from a machine-learned potential, ±0.02 eV)

reaction: heat of reaction (eV)
C[N+]([O-])=CS(C)(=O)=O + chlorine (ClCl) → CS(=O)(=O)C=[N+]([O-])CCl + hydrogen chloride (Cl): -0.967
C[N+]([O-])=CS(C)(=O)=O + chlorine (ClCl) → C[N+]([O-])=CS(=O)(=O)CCl + hydrogen chloride (Cl): -1.018
C[N+]([O-])=CS(C)=O + chlorine (ClCl) → CS(=O)C=[N+]([O-])CCl + hydrogen chloride (Cl): -1.013
C[N+]([O-])=CS(C)=O + chlorine (ClCl) → C[N+]([O-])=CS(=O)CCl + hydrogen chloride (Cl): -1.071
C[N+]([O-])=C[N+](=O)[O-] + 3 hydrogen ([H][H]) → C[N+]([O-])=CN + 2 water (O): -5.345
C[N+]([O-])=C[N+](=O)[O-] + chlorine (ClCl) → O=[N+]([O-])C=[N+]([O-])CCl + hydrogen chloride (Cl): -0.964